# Calculated conformers (gas phase, atoms numbered as in the SMILES, hydrogens last, machine-learned potential, ±0.4 kJ/mol)

## CCOCOC[C@H]1CO1

| conformer | shape | ΔE (kJ/mol) |
| --- | --- | --- |
| 1 | C1-C2-O3-C4 180°; C2-O3-C4-O5 -68°; O3-C4-O5-C6 -72°; C4-O5-C6-C7 -95°; O5-C6-C7-C8 -22° | 0.00 |
| 2 | C1-C2-O3-C4 -176°; C2-O3-C4-O5 -66°; O3-C4-O5-C6 -65°; C4-O5-C6-C7 176°; O5-C6-C7-C8 -152° | 0.03 |
| 3 | C1-C2-O3-C4 -177°; C2-O3-C4-O5 -66°; O3-C4-O5-C6 -59°; C4-O5-C6-C7 -66°; O5-C6-C7-C8 101° | 2.00 |
| 4 | C1-C2-O3-C4 -178°; C2-O3-C4-O5 -67°; O3-C4-O5-C6 -66°; C4-O5-C6-C7 174°; O5-C6-C7-C8 96° | 2.11 |
| 5 | C1-C2-O3-C4 -85°; C2-O3-C4-O5 -70°; O3-C4-O5-C6 -72°; C4-O5-C6-C7 -95°; O5-C6-C7-C8 -23° | 4.41 |

## CCOCOCC=O

| conformer | shape | ΔE (kJ/mol) |
| --- | --- | --- |
| 1 | C1-C2-O3-C4 -176°; C2-O3-C4-O5 75°; O3-C4-O5-C6 66°; C4-O5-C6-C7 -79°; O5-C6-C7-O8 158° | 0.00 |
| 2 | C1-C2-O3-C4 177°; C2-O3-C4-O5 68°; O3-C4-O5-C6 64°; C4-O5-C6-C7 174°; O5-C6-C7-O8 179° | 1.62 |
| 3 | C1-C2-O3-C4 172°; C2-O3-C4-O5 -75°; O3-C4-O5-C6 -63°; C4-O5-C6-C7 96°; O5-C6-C7-O8 4° | 1.85 |
| 4 | C1-C2-O3-C4 180°; C2-O3-C4-O5 68°; O3-C4-O5-C6 67°; C4-O5-C6-C7 80°; O5-C6-C7-O8 -171° | 4.07 |
| 5 | C1-C2-O3-C4 85°; C2-O3-C4-O5 71°; O3-C4-O5-C6 66°; C4-O5-C6-C7 76°; O5-C6-C7-O8 -4° | 6.42 |

## CCOCOCCF

| conformer | shape | ΔE (kJ/mol) |
| --- | --- | --- |
| 1 | C1-C2-O3-C4 -177°; C2-O3-C4-O5 -64°; O3-C4-O5-C6 -64°; C4-O5-C6-C7 170°; O5-C6-C7-F8 -71° | 0.00 |
| 2 | C1-C2-O3-C4 -179°; C2-O3-C4-O5 69°; O3-C4-O5-C6 65°; C4-O5-C6-C7 175°; O5-C6-C7-F8 -70° | 0.74 |
| 3 | C1-C2-O3-C4 179°; C2-O3-C4-O5 -67°; O3-C4-O5-C6 -71°; C4-O5-C6-C7 85°; O5-C6-C7-F8 62° | 2.73 |
| 4 | C1-C2-O3-C4 -82°; C2-O3-C4-O5 -68°; O3-C4-O5-C6 -65°; C4-O5-C6-C7 176°; O5-C6-C7-F8 -71° | 4.91 |
| 5 | C1-C2-O3-C4 92°; C2-O3-C4-O5 -72°; O3-C4-O5-C6 -66°; C4-O5-C6-C7 -172°; O5-C6-C7-F8 70° | 5.06 |

## CCOCOC[S@](C)=O

| conformer | shape | ΔE (kJ/mol) |
| --- | --- | --- |
| 1 | C1-C2-O3-C4 180°; C2-O3-C4-O5 70°; O3-C4-O5-C6 72°; C4-O5-C6-S7 91°; O5-C6-S7-C8 57° | 0.00 |
| 2 | C1-C2-O3-C4 -175°; C2-O3-C4-O5 -67°; O3-C4-O5-C6 -64°; C4-O5-C6-S7 -162°; O5-C6-S7-C8 -63° | 6.50 |
| 3 | C1-C2-O3-C4 -83°; C2-O3-C4-O5 -71°; O3-C4-O5-C6 -68°; C4-O5-C6-S7 -90°; O5-C6-S7-C8 -67° | 7.29 |
| 4 | C1-C2-O3-C4 -84°; C2-O3-C4-O5 -71°; O3-C4-O5-C6 -72°; C4-O5-C6-S7 -92°; O5-C6-S7-C8 179° | 7.92 |
| 5 | C1-C2-O3-C4 -174°; C2-O3-C4-O5 -70°; O3-C4-O5-C6 130°; C4-O5-C6-S7 80°; O5-C6-S7-C8 56° | 8.14 |

## CCOCOC[SiH3]

| conformer | shape | ΔE (kJ/mol) |
| --- | --- | --- |
| 1 | C1-C2-O3-C4 -175°; C2-O3-C4-O5 -70°; O3-C4-O5-C6 -71°; C4-O5-C6-Si7 55° | 0.00 |
| 2 | C1-C2-O3-C4 95°; C2-O3-C4-O5 -69°; O3-C4-O5-C6 -67°; C4-O5-C6-Si7 176° | 3.26 |
| 3 | C1-C2-O3-C4 85°; C2-O3-C4-O5 71°; O3-C4-O5-C6 66°; C4-O5-C6-Si7 -180° | 3.99 |
| 4 | C1-C2-O3-C4 -95°; C2-O3-C4-O5 68°; O3-C4-O5-C6 68°; C4-O5-C6-Si7 90° | 9.64 |
| 5 | C1-C2-O3-C4 83°; C2-O3-C4-O5 68°; O3-C4-O5-C6 63°; C4-O5-C6-Si7 84° | 10.17 |

## CCOCOCc1ccc(C(F)(F)F)cc1

| conformer | shape | ΔE (kJ/mol) |
| --- | --- | --- |
| 1 | C1-C2-O3-C4 -169°; C2-O3-C4-O5 72°; O3-C4-O5-C6 63°; C4-O5-C6-C7 -88°; O5-C6-C7-C8 -52° | 0.00 |
| 2 | C1-C2-O3-C4 -176°; C2-O3-C4-O5 -69°; O3-C4-O5-C6 -62°; C4-O5-C6-C7 96°; O5-C6-C7-C8 -110° | 1.34 |
| 3 | C1-C2-O3-C4 -180°; C2-O3-C4-O5 -69°; O3-C4-O5-C6 -65°; C4-O5-C6-C7 -69°; O5-C6-C7-C8 -50° | 1.52 |
| 4 | C1-C2-O3-C4 180°; C2-O3-C4-O5 -68°; O3-C4-O5-C6 -67°; C4-O5-C6-C7 178°; O5-C6-C7-C8 -88° | 4.75 |
| 5 | C1-C2-O3-C4 -96°; C2-O3-C4-O5 69°; O3-C4-O5-C6 66°; C4-O5-C6-C7 72°; O5-C6-C7-C8 -136° | 6.06 |